# Computed bonds broken and formed (gas phase, 298.15 K, bond dissociation enthalpies in kJ/mol, ±2 kJ/mol)

CC(O)(C#N)C1CC1 + S -> SC1CC1 + CC(O)C#N: ΔH 40.2 kJ/mol
  broken: C-C in CC(O)(C#N)C1CC1 365.6, S-H in S 380.5
  formed: C-S in SC1CC1 349.3, C-H in CC(O)C#N 356.6